**Isomers, computed (gas phase, 298.15 K)**

**C5H12OS2 (±0.4 kcal/mol)**

isomer	enthalpy above the lowest of these (kcal/mol)
CSCC(O)CSC	0.0
CSCSCCCO	2.2
CSC[C@@H](CO)SC	2.5
COCCSCSC	13.1

**C6H10N2O3 (±0.5 kcal/mol)**

isomer	enthalpy above the lowest of these (kcal/mol)
NC[C@@H]1C[C@@H](C(N)=O)C(=O)O1	0.0
NC(=O)[C@@H]1CN(C=O)CCO1	14.3
CC(=O)O[C@@H]1C(=O)N[C@H]1CN	26.2
CN(C)C[C@@](O)(C#N)C(=O)O	32.1

**C4H10N2O4S (±0.5 kcal/mol)**

isomer	enthalpy above the lowest of these (kcal/mol)
CS(=O)(=O)CNC(=O)NCO	0.0
CS(=O)(=O)CNC(=O)OCN	0.1
NCCS(=O)(=O)NCC(=O)O	1.1
CS(=O)(=O)COC(=O)NCN	7.0
COC(=O)CS(=O)(=O)NCN	12.4
CS(=O)(=O)C[C@@H](N)C[N+](=O)[O-]	75.8
CS(=O)(=O)C[C@@H](CN)[N+](=O)[O-]	75.8
CCCNS(=O)(=O)C[N+](=O)[O-]	80.9

**C6H12ClN (±0.18 kcal/mol)**

isomer	enthalpy above the lowest of these (kcal/mol)
CCC/C(CCl)=N\C	0.0
CCC/C(CCl)=N/C	1.6

**C8H13NO (±0.2 kcal/mol)**

isomer	enthalpy above the lowest of these (kcal/mol)
C=C[C@@H]1OCC[C@H]1/C=C\N	0.0
C=C[C@@H]1OCC[C@H]1/C=C/N	0.6
C=C[C@@H]1OCC[C@@H]1/C=C\N	1.3
C=C[C@@H]1OCC[C@@H]1/C=C/N	1.4

**C5H10N2O4 (±0.5 kcal/mol)**

isomer	enthalpy above the lowest of these (kcal/mol)
COCNC(=O)NOC(C)=O	0.0
CCCNC(=O)OC[N+](=O)[O-]	24.6
CCCOC(=O)[C@@H](N)[N+](=O)[O-]	31.3
COCCC(=O)NC[N+](=O)[O-]	37.6
CN(C)CC(=O)OC[N+](=O)[O-]	48.1

**C9H15F3N2O (±0.2 kcal/mol)**

isomer	enthalpy above the lowest of these (kcal/mol)
FC(F)(F)[C@@H]1CCCO[C@@H]2CNCN[C@H]12	0.0
FC(F)(F)[C@@H]1CCCO[C@@H]2CNCN[C@@H]12	0.6
FC(F)(F)[C@@H]1CCCO[C@H]2CNCN[C@H]21	3.1
FC(F)(F)[C@@H]1CCCO[C@H]2CNCN[C@@H]21	4.2

**C16H21ClN2O4S (±0.3 kcal/mol)**

isomer	enthalpy above the lowest of these (kcal/mol)
CS(=O)(=O)[C@@H]1C[C@@]2(N(C/C=N\O)c3cccc(Cl)c3)CCOC[C@@H]12	0.0
CS(=O)(=O)[C@@H]1C[C@]2(N(C/C=N/O)c3cccc(Cl)c3)CCOC[C@H]12	2.3
CS(=O)(=O)[C@@H]1C[C@@]2(N(C/C=N/O)c3cccc(Cl)c3)CCOC[C@H]12	21.2
CS(=O)(=O)[C@@H]1C[C@@]2(N(C/C=N\O)c3cccc(Cl)c3)CCOC[C@H]12	21.7